Reaction energies, computed (isolated molecules, 298.15 K, ±0.6 kcal/mol)

| reaction | type | reaction enthalpy (kcal/mol) |
| --- | --- | --- |
| 2-(2-oxopropyl)furan (CC(=O)Cc1ccco1) + hydrogen ([H][H]) → CC(O)Cc1ccco1 | hydrogenation of the C=O bond | -15.9 |
| O=C(CCl)CB(O)O + methanol (CO) → COC(O)(CCl)CB(O)O | addition of methanol to the carbonyl group | -8.2 |